## Acidities of Cn1nc(O)c2c1C(S(C)(=O)=O)CC(C=NO)C2, computed (isolated molecules, 298.15 K, ±3 kJ/mol)

{"ion_formed": "Cn1nc([O-])c2c1C(S(C)(=O)=O)CC(C=NO)C2", "atom": "O", "deprotonation_enthalpy_kj_per_mol": 1432}
{"ion_formed": "Cn1nc(O)c2c1[C-](S(C)(=O)=O)CC(C=NO)C2", "atom": "C", "deprotonation_enthalpy_kj_per_mol": 1463}
{"ion_formed": "Cn1nc(O)c2c1C(S(C)(=O)=O)CC(C=N[O-])C2", "atom": "O", "deprotonation_enthalpy_kj_per_mol": 1473}
{"ion_formed": "[CH2-]S(=O)(=O)C1CC(C=NO)Cc2c(O)nn(C)c21", "atom": "C", "deprotonation_enthalpy_kj_per_mol": 1489}